# Conformers (calculated, gas phase, atoms numbered as in the SMILES, hydrogens last, ±0.1 kcal/mol)

## C[C@@H](CS)OC(=O)CS

{"conformer": "1", "shape": "C1-C2-C3-S4 62°; C2-C3-S4-H16 72°; C1-C2-O5-C6 163°; C2-O5-C6-O7 -4°; O5-C6-C8-S9 -66°", "delta_e_kcal_per_mol": 0.00}
{"conformer": "2", "shape": "C1-C2-C3-S4 -70°; C2-C3-S4-H16 -71°; C1-C2-O5-C6 158°; C2-O5-C6-O7 -1°; O5-C6-C8-S9 149°", "delta_e_kcal_per_mol": 0.69}
{"conformer": "3", "shape": "C1-C2-C3-S4 -175°; C2-C3-S4-H16 -62°; C1-C2-O5-C6 80°; C2-O5-C6-O7 1°; O5-C6-C8-S9 -156°", "delta_e_kcal_per_mol": 0.70}
{"conformer": "4", "shape": "C1-C2-C3-S4 58°; C2-C3-S4-H16 64°; C1-C2-O5-C6 154°; C2-O5-C6-O7 3°; O5-C6-C8-S9 70°", "delta_e_kcal_per_mol": 1.02}
{"conformer": "5", "shape": "C1-C2-C3-S4 58°; C2-C3-S4-H16 64°; C1-C2-O5-C6 79°; C2-O5-C6-O7 2°; O5-C6-C8-S9 -153°", "delta_e_kcal_per_mol": 1.13}

## C[C@@H](CS)OC(=O)C[SiH3]

{"conformer": "1", "shape": "C1-C2-C3-S4 -176°; C2-C3-S4-H16 -63°; C1-C2-O5-C6 82°; C2-O5-C6-O7 1°; O5-C6-C8-Si9 88°", "delta_e_kcal_per_mol": 0.00}
{"conformer": "2", "shape": "C1-C2-C3-S4 -68°; C2-C3-S4-H16 75°; C1-C2-O5-C6 156°; C2-O5-C6-O7 2°; O5-C6-C8-Si9 89°", "delta_e_kcal_per_mol": 0.53}
{"conformer": "3", "shape": "C1-C2-C3-S4 -67°; C2-C3-S4-H16 -68°; C1-C2-O5-C6 83°; C2-O5-C6-O7 3°; O5-C6-C8-Si9 92°", "delta_e_kcal_per_mol": 0.70}
{"conformer": "4", "shape": "C1-C2-C3-S4 -69°; C2-C3-S4-H16 75°; C1-C2-O5-C6 82°; C2-O5-C6-O7 2°; O5-C6-C8-Si9 90°", "delta_e_kcal_per_mol": 0.79}
{"conformer": "5", "shape": "C1-C2-C3-S4 -70°; C2-C3-S4-H16 -72°; C1-C2-O5-C6 158°; C2-O5-C6-O7 0°; O5-C6-C8-Si9 179°", "delta_e_kcal_per_mol": 1.20}

## C[C@@H](CS)OC(=O)C[Si](C)(C)C

{"conformer": "1", "shape": "C1-C2-C3-S4 -176°; C2-C3-S4-H19 -61°; C1-C2-O5-C6 81°; C2-O5-C6-O7 0°; O5-C6-C8-Si9 86°", "delta_e_kcal_per_mol": 0.00}
{"conformer": "2", "shape": "C1-C2-C3-S4 -70°; C2-C3-S4-H19 -71°; C1-C2-O5-C6 157°; C2-O5-C6-O7 1°; O5-C6-C8-Si9 81°", "delta_e_kcal_per_mol": 0.25}
{"conformer": "3", "shape": "C1-C2-C3-S4 59°; C2-C3-S4-H19 61°; C1-C2-O5-C6 155°; C2-O5-C6-O7 2°; O5-C6-C8-Si9 97°", "delta_e_kcal_per_mol": 0.31}
{"conformer": "4", "shape": "C1-C2-C3-S4 -68°; C2-C3-S4-H19 76°; C1-C2-O5-C6 157°; C2-O5-C6-O7 2°; O5-C6-C8-Si9 97°", "delta_e_kcal_per_mol": 0.40}
{"conformer": "5", "shape": "C1-C2-C3-S4 -175°; C2-C3-S4-H19 67°; C1-C2-O5-C6 107°; C2-O5-C6-O7 1°; O5-C6-C8-Si9 -82°", "delta_e_kcal_per_mol": 0.48}